# Computed enthalpies of isomers (gas phase, 298.15 K)

## C15H17N (±3 kJ/mol)

isomer	relative enthalpy (kJ/mol)
C=C[C@H]1CC[C@H](c2ccc(C#N)cc2)CC1	0
C=C(C)[C@@H]1CC[C@H](c2ccc(C#N)cc2)C1	13
C=CC[C@@H]1CC[C@H](c2ccc(C#N)cc2)C1	25
N#Cc1ccc([C@@H]2CC[C@H](C3CC3)C2)cc1	50
N#Cc1ccc([C@@H]2CC[C@H]2C2CCC2)cc1	112

## C7H10ClNO (±0.8 kJ/mol)

isomer	relative enthalpy (kJ/mol)
C=CC[C@@H]1C(=O)N[C@H]1CCl	0
C=CC[C@@H]1C(=O)N[C@@H]1CCl	5

## C3H6BrNO2S (±0.8 kJ/mol)

isomer	relative enthalpy (kJ/mol)
C[S@@](=O)/C(CBr)=N\O	0
C[S@@](=O)/C(CBr)=N/O	1

## C11H14FNO (±1 kJ/mol)

isomer	relative enthalpy (kJ/mol)
CN(/C=C/c1ccc(F)cc1)CCO	0
CN(/C=C\c1ccc(F)cc1)CCO	15

## C5H10OS2 (±0.8 kJ/mol)

isomer	relative enthalpy (kJ/mol)
CS[C@@H]1C[C@H]1[S@](C)=O	0
CS[C@@H]1C[C@H]1[S@@](C)=O	1
CS[C@@H]1C[C@@H]1[S@@](C)=O	4
CS[C@@H]1C[C@@H]1[S@](C)=O	14

## C19H28ClN3 (±1.4 kJ/mol)

isomer	relative enthalpy (kJ/mol)
C=Cc1cc(C[C@@]2(N)C[C@@H](Cl)CC[C@H]3NC[C@H]3C2)ccc1CN	0
C=Cc1cc(C[C@@]2(N)C[C@@H](Cl)CC[C@@H]3NC[C@@H]3C2)ccc1CN	3
C=Cc1cc(C[C@@]2(N)C[C@@H](Cl)CC[C@@H]3NC[C@H]3C2)ccc1CN	10
C=Cc1cc(C[C@@]2(N)C[C@@H](Cl)CC[C@H]3NC[C@@H]3C2)ccc1CN	11

## C5H10N2O3 (±1.9 kJ/mol)

isomer	relative enthalpy (kJ/mol)
CCNC(=O)OCC(N)=O	0
NC(=O)[C@@H]1NCC[C@@H](O)O1	77
NN[C@@]1(C(=O)O)CCOC1	193
NCN[C@@H](C(=O)O)[C@H]1CO1	204
O=[N+]([O-])[C@@H]1NCCCCO1	406

## C16H24N4O (±1.3 kJ/mol)

isomer	relative enthalpy (kJ/mol)
COc1n[nH]nc1C(C)(C)C#C[C@@H]1CC[C@H]2NCCC[C@H]12	0
COc1n[nH]nc1C(C)(C)C#C[C@@H]1CC[C@H]2NCCC[C@@H]12	2
COc1n[nH]nc1C(C)(C)C#C[C@@H]1CC[C@@H]2NCCC[C@@H]12	3
COc1n[nH]nc1C(C)(C)C#C[C@@H]1CC[C@@H]2NCCC[C@H]12	6